# Calculated vibrations of CC(=O)Nc1cccc(C(=O)CCO)c1, C11H13NO3 (isolated molecules, harmonic)

Frequencies (harmonic, cm-1): 25, 30, 41, 57, 82, 95, 154, 164, 201, 240, 253, 274, 344, 393, 417, 442, 488, 516, 525, 533, 550, 610, 622, 660, 693, 703, 760, 805, 865, 892, 917, 939, 955, 978, 1008, 1012, 1017, 1058, 1062, 1073, 1104, 1116, 1186, 1194, 1219, 1252, 1263, 1296, 1333, 1352, 1393, 1402, 1404, 1432, 1448, 1451, 1480, 1497, 1511, 1526, 1574, 1636, 1654, 1728, 1767, 3032, 3037, 3053, 3084, 3109, 3126, 3172, 3180, 3194, 3214, 3257, 3632, 3808
Zero-point energy: 596 kJ/mol
Entropy at 298.15 K (vibrations below 60 cm^-1 counted as 60): 515.1 J/(mol K)
Rotational constants (GHz): 1.634, 0.240, 0.212